**Conformers, computed (isolated molecules, atoms numbered as in the SMILES, hydrogens last, ±0.4 kJ/mol)**

**C=C[C@H](S/C=C/N)C(F)(F)F**

conformer: shape | relative energy (kJ/mol)
1: C1-C2-C3-S4 -113°; C2-C3-S4-C5 -51°; C3-S4-C5-C6 109°; C5-C6-N7-H18 155°; C2-C3-C8-F9 -57° | 0.00
2: C1-C2-C3-S4 -104°; C2-C3-S4-C5 77°; C3-S4-C5-C6 -99°; C5-C6-N7-H18 18°; C2-C3-C8-F9 -56° | 0.49
3: C1-C2-C3-S4 -109°; C2-C3-S4-C5 67°; C3-S4-C5-C6 107°; C5-C6-N7-H18 -155°; C2-C3-C8-F9 -58° | 1.29
4: C1-C2-C3-S4 111°; C2-C3-S4-C5 -56°; C3-S4-C5-C6 106°; C5-C6-N7-H18 154°; C2-C3-C8-F9 -54° | 2.64

**C=C[C@H](S/C=C\N)C(F)(F)F**

1: C1-C2-C3-S4 -118°; C2-C3-S4-C5 152°; C3-S4-C5-C6 -75°; C5-C6-N7-H18 -21°; C2-C3-C8-F9 -63° | 0.00
2: C1-C2-C3-S4 -116°; C2-C3-S4-C5 -52°; C3-S4-C5-C6 104°; C5-C6-N7-H18 -158°; C2-C3-C8-F9 62° | 0.55
3: C1-C2-C3-S4 -110°; C2-C3-S4-C5 72°; C3-S4-C5-C6 110°; C5-C6-N7-H18 -14°; C2-C3-C8-F9 -57° | 2.36
4: C1-C2-C3-S4 -117°; C2-C3-S4-C5 5°; C3-S4-C5-C6 -86°; C5-C6-N7-H18 -17°; C2-C3-C8-F9 -62° | 3.41

**C=C[C@H](S/C=C/N)c1ccc(C#N)cc1**

1: C1-C2-C3-S4 -109°; C2-C3-S4-C5 61°; C3-S4-C5-C6 108°; C5-C6-N7-H22 -154°; C2-C3-C8-C9 -119° | 0.00
2: C1-C2-C3-S4 -111°; C2-C3-S4-C5 61°; C3-S4-C5-C6 112°; C5-C6-N7-H22 17°; C2-C3-C8-C9 60° | 0.41
3: C1-C2-C3-S4 -108°; C2-C3-S4-C5 -173°; C3-S4-C5-C6 -106°; C5-C6-N7-H22 154°; C2-C3-C8-C9 -120° | 0.83
4: C1-C2-C3-S4 -119°; C2-C3-S4-C5 -64°; C3-S4-C5-C6 -93°; C5-C6-N7-H22 156°; C2-C3-C8-C9 32° | 1.64
5: C1-C2-C3-S4 -121°; C2-C3-S4-C5 -73°; C3-S4-C5-C6 104°; C5-C6-N7-H22 -154°; C2-C3-C8-C9 23° | 1.75

**C=C[C@H](S/C=C\NC(C)=O)P(C)C**

1: C1-C2-C3-S4 -121°; C2-C3-S4-C5 -61°; C3-S4-C5-C6 104°; C5-C6-N7-C8 -179°; C6-N7-C8-C9 178° | 0.00
2: C1-C2-C3-S4 -117°; C2-C3-S4-C5 69°; C3-S4-C5-C6 99°; C5-C6-N7-C8 -178°; C6-N7-C8-C9 178° | 1.23
3: C1-C2-C3-S4 -130°; C2-C3-S4-C5 113°; C3-S4-C5-C6 66°; C5-C6-N7-C8 -179°; C6-N7-C8-C9 179° | 2.15
4: C1-C2-C3-S4 -127°; C2-C3-S4-C5 63°; C3-S4-C5-C6 117°; C5-C6-N7-C8 -179°; C6-N7-C8-C9 179° | 2.35
5: C1-C2-C3-S4 13°; C2-C3-S4-C5 113°; C3-S4-C5-C6 -64°; C5-C6-N7-C8 -180°; C6-N7-C8-C9 177° | 3.42

**C=C[C@H](S/C=C\NC(C)=O)c1ccc(Cl)cc1**

1: C1-C2-C3-S4 -8°; C2-C3-S4-C5 -67°; C3-S4-C5-C6 -93°; C5-C6-N7-C8 173°; C6-N7-C8-C9 -177° | 0.00
2: C1-C2-C3-S4 -118°; C2-C3-S4-C5 -63°; C3-S4-C5-C6 -92°; C5-C6-N7-C8 174°; C6-N7-C8-C9 -178° | 1.68
3: C1-C2-C3-S4 -119°; C2-C3-S4-C5 169°; C3-S4-C5-C6 92°; C5-C6-N7-C8 -173°; C6-N7-C8-C9 180° | 2.64
4: C1-C2-C3-S4 -112°; C2-C3-S4-C5 -176°; C3-S4-C5-C6 -118°; C5-C6-N7-C8 179°; C6-N7-C8-C9 179° | 10.46
5: C1-C2-C3-S4 3°; C2-C3-S4-C5 -74°; C3-S4-C5-C6 128°; C5-C6-N7-C8 -178°; C6-N7-C8-C9 -179° | 12.52

**C=C[C@H](S/C=C\O)C(=O)OC**

1: C1-C2-C3-S4 -114°; C2-C3-S4-C5 -176°; C3-S4-C5-C6 99°; C5-C6-O7-H18 -11°; C2-C3-C8-O9 73°; hydrogen bond O7-H···O9 2.17 Å | 0.00
2: C1-C2-C3-S4 -109°; C2-C3-S4-C5 -69°; C3-S4-C5-C6 -96°; C5-C6-O7-H18 -2°; C2-C3-C8-O9 21° | 1.01
3: C1-C2-C3-S4 -110°; C2-C3-S4-C5 -55°; C3-S4-C5-C6 103°; C5-C6-O7-H18 -1°; C2-C3-C8-O9 39° | 1.38
4: C1-C2-C3-S4 -114°; C2-C3-S4-C5 -31°; C3-S4-C5-C6 -88°; C5-C6-O7-H18 14°; C2-C3-C8-O9 95°; hydrogen bond O7-H···O9 1.84 Å | 2.41
5: C1-C2-C3-S4 -15°; C2-C3-S4-C5 -59°; C3-S4-C5-C6 -100°; C5-C6-O7-H18 16°; C2-C3-C8-O9 140°; hydrogen bond O7-H···O9 1.94 Å | 6.59